Calculated bond lengths and angles of C1C[C@H]2CCN[C@@]23CSCC[C@@H]3C1 (isolated molecules, atoms numbered as in the SMILES, hydrogens last)

bond: length (Å)
C1-C2: 1.556
C2-C3: 1.512
C3-C4: 1.518
C4-C5: 1.553
C5-N6: 1.494
N6-C7: 1.467
C7-C8: 1.540
C8-S9: 1.819
S9-C10: 1.817
C10-C11: 1.527
C11-C12: 1.521
C12-C13: 1.521
C13-C1: 1.548
C7-C3: 1.530
C12-C7: 1.542

angle: value (degrees)
C2-C1-C13: 113.3
C1-C2-C3: 106.4
C2-C3-C4: 127.5
C2-C3-C7: 112.2
C4-C3-C7: 102.1
C3-C4-C5: 100.1
C4-C5-N6: 106.4
C5-N6-C7: 105.0
N6-C7-C8: 110.0
N6-C7-C3: 98.2
N6-C7-C12: 117.9
C8-C7-C3: 115.9
C8-C7-C12: 105.9
C3-C7-C12: 109.3